Enthalpies of isomers, computed (isolated molecules, 298.15 K)

C11H22N2S (±0.2 kcal/mol):

isomer                                ΔH relative to the lowest isomer listed (kcal/mol)
CN[C@@]12CCC[C@H]1[C@@H](N(C)C)CSC2   3.5
CN[C@@]12CCC[C@@H]1[C@@H](N(C)C)CSC2  2.4
CN[C@@]12CCC[C@@H]1[C@H](N(C)C)CSC2   0.9
CN[C@@]12CCC[C@H]1[C@H](N(C)C)CSC2    0.0

C4H9FNO2P (±0.4 kcal/mol):

isomer                       ΔH relative to the lowest isomer listed (kcal/mol)
CP(C)C[C@@H](F)[N+](=O)[O-]  85.4
CP(C)N(CF)C(=O)O             0.0

C12H12F2S (±0.2 kcal/mol):

isomer                          ΔH relative to the lowest isomer listed (kcal/mol)
C=C[C@@H](S/C=C\C(F)F)c1ccccc1  1.0
C=C[C@@H](S/C=C/C(F)F)c1ccccc1  0.0

C7H12BF3O2 (±0.2 kcal/mol):

isomer                            ΔH relative to the lowest isomer listed (kcal/mol)
OB(O)[C@H]1CC[C@@H](C(F)(F)F)CC1  2.2
OB(O)[C@H]1CC[C@H](C(F)(F)F)CC1   0.0

C12H17FN4O2S2 (±0.3 kcal/mol):

isomer                                                   ΔH relative to the lowest isomer listed (kcal/mol)
O=S(=O)(N[C@@]12CCN[C@H]1C[C@@H](F)N2)[C@@H]1Cc2ncsc2C1  13.9
O=S(=O)(N[C@@]12CCN[C@H]1C[C@@H](F)N2)[C@H]1Cc2ncsc2C1   13.7
O=S(=O)(N[C@@]12CCN[C@@H]1C[C@H](F)N2)[C@H]1Cc2ncsc2C1   1.8
O=S(=O)(N[C@@]12CCN[C@@H]1C[C@@H](F)N2)[C@H]1Cc2ncsc2C1  0.0

C8H9N (±0.19 kcal/mol):

isomer            ΔH relative to the lowest isomer listed (kcal/mol)
C#CC/C=C(/C)CC#N  0.5
C#CC/C=C(\C)CC#N  0.0

C10H13F3 (±0.6 kcal/mol):

isomer                              ΔH relative to the lowest isomer listed (kcal/mol)
C#C[C@@H]1CCCCC[C@H]1C(F)(F)F       12.6
C#C[C@@H]1CCCC[C@@H](C(F)(F)F)C1    10.8
FC(F)(F)C1=CCC[C@@H]1C1CCC1         2.2
C=C[C@@H]1CC[C@H](/C=C/C(F)(F)F)C1  0.4
CC#C[C@H]1CC[C@H](C(F)(F)F)CC1      0.0

C5H10OS (±0.17 kcal/mol):

isomer               ΔH relative to the lowest isomer listed (kcal/mol)
O[C@@H]1CCC[C@H]1S   0.7
O[C@@H]1CCC[C@@H]1S  0.0